# Bonds broken and formed, calculated (isolated molecules, 298.15 K, bond dissociation enthalpies in kcal/mol, machine-learned potential, ±0.5 kcal/mol)

OB(O)c1cscn1 + Cl → OB(O)c1ncsc1Cl + [H][H]: ΔH 27.9 kcal/mol
  broken: C-H in OB(O)c1cscn1 119.1, Cl-H in Cl 103.0
  formed: C-Cl in OB(O)c1ncsc1Cl 90.1, H-H in [H][H] 104.1

CC(C)c1nccc(C(=O)O)n1 + C → CC(=O)O + CC(C)c1ncccn1: ΔH 5.1 kcal/mol
  broken: C-C in CC(C)c1nccc(C(=O)O)n1 100.1, C-H in C 104.7
  formed: C-C in CC(=O)O 93.8, C-H in CC(C)c1ncccn1 105.9

CC(C)C1=CC1 + BrBr → CC(C)Br + BrC1=CC1: ΔH -2.4 kcal/mol
  broken: C-C in CC(C)C1=CC1 100.1, Br-Br in BrBr 46.0
  formed: C-Br in CC(C)Br 71.2, C-Br in BrC1=CC1 77.3

C=CC1CCN(OC(C)=O)C1 + C → C=CC1CCN(C)C1 + CC(=O)O: ΔH -31.0 kcal/mol
  broken: N-O in C=CC1CCN(OC(C)=O)C1 50.7, C-H in C 104.7
  formed: N-C in C=CC1CCN(C)C1 77.1, O-H in CC(=O)O 109.3